**Computed length of the C-C bond by substituent (gas phase)**

| substituent | molecule | length of the C-C bond (Å) |
| --- | --- | --- |
| H | COC(C)(OC)N(C)C | 1.522 |
| trimethylsilyl | COC(C[Si](C)(C)C)(OC)N(C)C | 1.524 |
| trifluoromethoxy | COC(COC(F)(F)F)(OC)N(C)C | 1.533 |
| cyclobutyl | COC(CC1CCC1)(OC)N(C)C | 1.533 |
| vinyl | C=CCC(OC)(OC)N(C)C | 1.535 |
| nitro | COC(C[N+](=O)[O-])(OC)N(C)C | 1.549 |